Acidities, calculated (isolated molecules, 298.15 K, ±0.6 kcal/mol)

**Sc1ccc2c(C3CC3)c[nH]c2c1**

ion formed,atom,deprotonation enthalpy (kcal/mol)
[S-]c1ccc2c(C3CC3)c[nH]c2c1,S,341.5
Sc1ccc2c(C3CC3)c[n-]c2c1,N,344.1

**Sc1ccc2c(Cl)c[nH]c2c1**

ion formed,atom,deprotonation enthalpy (kcal/mol)
Sc1ccc2c(Cl)c[n-]c2c1,N,337.2
[S-]c1ccc2c(Cl)c[nH]c2c1,S,337.6

**c1cc2ccc(C3CC3)cc2[nH]1**

ion formed,atom,deprotonation enthalpy (kcal/mol)
c1cc2ccc(C3CC3)cc2[n-]1,N,349.8

**c1ccc(-c2c[nH]c3cc(C4CC4)ccc23)cc1**

ion formed,atom,deprotonation enthalpy (kcal/mol)
c1ccc(-c2c[n-]c3cc(C4CC4)ccc23)cc1,N,343.0